# Computed geometry (isolated molecules, Å, at the energy minimum)

## CO[C@]1(O)[C@H](C(F)(F)F)C[C@@H](S)[C@H]1C, C8H13F3O2S

Rotational constants (GHz): 0.848, 0.464, 0.391

27
C8H13F3O2S
H 0.063 2.954 -0.505
C -0.713 2.684 0.213
F -0.105 -1.991 3.003
C -0.352 -0.798 2.434
H 1.831 0.941 -0.199
H -0.720 -1.766 0.639
H -1.678 2.639 -0.291
H -2.536 0.211 0.726
C 1.320 -1.024 0.512
S 2.792 -0.399 -1.815
H 2.012 -0.823 1.325
F -1.628 -0.485 2.735
H 0.169 -0.917 -3.011
H 2.326 -1.600 -2.180
H -1.459 -0.759 -2.341
O -2.089 0.202 -0.126
H 1.516 -2.034 0.157
F 0.430 0.085 3.046
H 0.011 1.158 -1.725
C -0.411 -0.905 -2.091
C -0.153 -0.887 0.943
C 1.492 -0.003 -0.629
H -0.746 3.438 0.994
O -0.415 1.456 0.861
C 0.076 0.215 -1.184
C -0.718 0.295 0.127
H -0.314 -1.885 -1.619

## CO[C@]1(O)[C@H](C)[C@@H](S)C[C@@H]1C(F)(F)F, C8H13F3O2S

Rotational constants (GHz): 0.839, 0.482, 0.364

27
C8H13F3O2S
H -2.036 3.398 -1.106
C -0.856 1.417 0.882
F 0.233 -1.564 2.828
H 0.156 -2.462 0.875
C -0.792 1.416 -0.664
C 0.003 -0.237 -2.444
H 3.281 -0.532 -0.388
O -0.095 -2.084 0.027
C 0.040 -0.700 0.106
H -0.590 0.251 -3.216
C -0.713 -0.054 1.282
H -1.660 -0.501 -1.120
F -0.995 0.032 3.604
H 0.995 0.214 -2.450
O 1.385 -0.284 0.222
F 0.982 0.455 2.887
H -0.030 1.999 1.285
C 2.368 -1.120 -0.374
C -0.107 -0.268 2.645
H -1.787 1.842 1.248
H 0.090 -1.292 -2.697
H -1.693 -0.533 1.317
S -2.242 2.132 -1.487
H 2.106 -1.413 -1.387
H 0.088 1.959 -1.000
H 2.532 -2.019 0.220
C -0.662 -0.052 -1.094

## O=S(=O)(C1CCCCC1)[C@H]1CCCCCN1, C12H23NO2S

Rotational constants (GHz): 1.051, 0.278, 0.258

39
C12H23NO2S
H 1.202 -1.517 3.207
O 0.175 1.944 -0.633
S 0.736 0.616 -0.669
H -3.145 2.043 -2.952
O 1.872 0.358 -1.518
H -3.832 -1.093 -0.251
N -0.844 -0.411 -2.592
H 3.362 1.584 3.275
C -3.069 -0.877 -1.000
H 2.545 -1.371 0.464
H 4.042 -0.662 2.499
H -1.625 -1.115 0.581
H 3.371 -0.771 4.118
H 2.480 -2.573 2.633
H -3.932 -0.313 -2.903
C -1.793 -0.458 -0.274
H -1.678 0.635 -4.142
C 1.172 0.176 1.012
C -0.565 -0.551 -1.189
C 1.685 -1.256 1.127
H 3.091 1.120 0.856
H 0.247 0.300 1.582
C -1.400 0.845 -3.107
H -0.019 -0.662 -3.119
H -2.873 -1.808 -1.529
C 2.090 -1.557 2.569
H -4.498 0.646 -1.557
H 1.736 1.008 3.593
H -1.895 0.552 0.123
C 2.606 0.873 2.943
C -3.608 0.183 -1.987
H -0.667 1.656 -3.114
H -0.093 -1.528 -1.071
H -2.316 1.827 -1.437
C 3.120 -0.556 3.079
H 1.814 2.195 1.415
C -2.631 1.301 -2.338
H 0.925 -1.969 0.803
C 2.212 1.185 1.503

## CC(=O)CC1=CCC[C@H]1[N+](=O)[O-], C8H11NO3

Rotational constants (GHz): 1.453, 0.703, 0.565

23
C8H11NO3
O 2.379 -0.877 -1.855
C 0.201 -1.651 0.848
H 2.092 -2.622 0.577
H -2.743 2.190 -1.521
C -0.038 -0.534 0.156
H -1.306 0.010 -1.479
H 1.805 -2.101 2.231
H 3.248 -0.510 0.418
C -2.965 1.925 -0.487
C 1.653 -1.830 1.187
H 1.162 1.285 0.023
O 1.025 0.743 -2.342
H 2.298 0.156 1.751
H -3.256 2.815 0.062
H -2.139 -0.755 -0.143
H -0.564 -2.365 1.120
C 2.253 -0.455 0.851
C -1.339 -0.053 -0.387
O -1.099 1.884 0.994
N 1.604 0.012 -1.549
H -3.785 1.208 -0.505
C 1.255 0.209 -0.087
C -1.738 1.317 0.137

## CC(C)[C@H]1C[C@H]1/C=C\F, C8H13F

Rotational constants (GHz): 2.998, 0.853, 0.740

22
C8H13F
C 0.205 -0.886 0.713
C -1.135 1.606 -0.488
C 0.525 -2.372 0.824
H 0.754 -0.422 2.761
H -0.154 -0.792 -2.774
H 2.051 -0.188 1.590
H -1.461 -0.917 -1.511
H 1.553 -0.522 -0.964
H -1.946 3.505 0.089
H -0.037 -2.951 0.092
C -1.218 2.930 -0.461
H -0.865 -0.756 0.896
C 0.977 -0.079 1.750
C 0.514 -0.393 -0.679
C -0.138 0.845 -1.256
H 0.492 1.450 -1.892
F -0.364 3.707 -1.154
C -0.488 -0.530 -1.781
H 1.588 -2.543 0.644
H -1.872 1.076 0.100
H 0.732 0.981 1.683
H 0.289 -2.751 1.818

## CC(C)[C@H]1C[C@@H]1/C=C/F, C8H13F

Rotational constants (GHz): 3.965, 0.661, 0.610

22
C8H13F
H -0.665 -0.916 -2.724
H -1.196 -1.510 1.426
H 1.681 -0.684 -0.786
C 0.201 0.225 1.283
C 0.264 -1.274 -2.276
C 0.750 -0.295 -1.214
F -2.219 1.645 3.704
C -0.614 1.159 2.089
H -1.673 -0.259 3.303
H 1.764 1.010 -2.621
H -0.507 2.222 1.911
C -1.477 0.762 3.013
H 1.272 0.361 1.378
H 0.116 1.501 -2.233
H 0.072 -2.257 -1.845
C 1.031 1.076 -1.818
H 1.410 1.766 -1.064
H -1.228 0.184 -0.384
C -0.251 -0.187 -0.093
H 0.517 -1.954 1.002
H 0.999 -1.386 -3.074
C -0.247 -1.190 1.024